Calculated positions (Å) and forces (eV/Å, ±0.009), distorted molecules. Atoms in the order of the SMILES, hydrogens last

CC(=O)N[C@@H](N[N+](=O)[O-])C(=O)O

Energy above the relaxed shape: 0.30 eV

| atom | x (Å) | y (Å) | z (Å) | Fx (eV/Å) | Fy (eV/Å) | Fz (eV/Å) |
| --- | --- | --- | --- | --- | --- | --- |
| C1 | -0.22 | 1.38 | 2.62 | 1.94 | 1.06 | -0.38 |
| C2 | 0.46 | 0.97 | 1.34 | 0.66 | -0.62 | 0.89 |
| O3 | 1.69 | 0.97 | 1.23 | -0.45 | 0.22 | -0.25 |
| N4 | -0.33 | 0.52 | 0.35 | -1.01 | -0.15 | -0.75 |
| C5 | 0.27 | 0.16 | -0.92 | -0.03 | 0.35 | 0.48 |
| N6 | 1.16 | -1.00 | -0.86 | -2.64 | -0.01 | -1.20 |
| N7 | 0.49 | -2.16 | -0.41 | 1.99 | 0.19 | -0.42 |
| O8 | 1.23 | -2.98 | 0.08 | 0.25 | -0.61 | 0.63 |
| O9 | -0.68 | -2.30 | -0.65 | -1.30 | 0.32 | -0.20 |
| C10 | -0.86 | -0.02 | -1.93 | -2.19 | 0.90 | -0.20 |
| O11 | -2.03 | 0.35 | -1.75 | 2.96 | -0.96 | -0.27 |
| O12 | -0.40 | -0.52 | -3.09 | 0.25 | 0.20 | 0.85 |
| H13 | 0.18 | 0.82 | 3.45 | 0.24 | -0.12 | 0.08 |
| H14 | 0.02 | 2.44 | 2.76 | -0.15 | -0.41 | 0.16 |
| H15 | -1.25 | 1.26 | 2.59 | -2.06 | -0.21 | -0.11 |
| H16 | -1.36 | 0.48 | 0.40 | 1.08 | 0.13 | -0.06 |
| H17 | 0.95 | 0.98 | -1.25 | -0.43 | -0.38 | 0.02 |
| H18 | 1.92 | -0.83 | -0.28 | 1.48 | 0.15 | 1.25 |
| H19 | -1.15 | -0.55 | -3.67 | -0.56 | -0.08 | -0.52 |

Bond to hydrogen, length, relaxed length, force on H away from its neighbour:
C1–H13 1.08 1.09 0.21
C1–H14 1.10 1.08 -0.41
C1–H15 1.04 1.09 2.07
N4–H16 1.03 1.01 -1.09
C5–H17 1.12 1.09 -0.55
N6–H18 0.97 1.01 1.93
O12–H19 0.95 0.96 0.76

OCc1ccc(CO)cc1

Energy above the relaxed shape: 0.43 eV

| atom | x (Å) | y (Å) | z (Å) | Fx (eV/Å) | Fy (eV/Å) | Fz (eV/Å) |
| --- | --- | --- | --- | --- | --- | --- |
| O1 | 0.22 | 2.63 | -2.59 | -1.46 | 0.48 | 0.39 |
| C2 | 1.11 | 2.17 | -1.62 | -0.14 | -1.26 | 0.87 |
| C3 | 0.52 | 1.04 | -0.73 | 1.53 | 3.08 | -0.12 |
| C4 | -0.12 | 0.00 | -1.27 | -1.85 | -3.38 | -2.20 |
| C5 | -0.65 | -1.06 | -0.52 | 1.58 | 2.70 | 1.77 |
| C6 | -0.48 | -0.98 | 0.88 | -1.03 | -0.94 | -0.32 |
| C7 | -1.07 | -2.07 | 1.75 | 0.23 | -0.71 | -1.49 |
| O8 | -0.69 | -3.38 | 1.30 | 0.16 | 0.31 | 0.06 |
| C9 | 0.15 | 0.11 | 1.47 | 0.07 | -0.12 | -2.03 |
| C10 | 0.65 | 1.10 | 0.63 | 1.27 | 1.77 | 2.61 |
| H11 | -0.61 | 2.89 | -2.12 | 1.04 | -0.30 | -0.73 |
| H12 | 1.46 | 2.98 | -0.98 | 0.07 | 0.07 | 0.08 |
| H13 | 1.95 | 1.75 | -2.16 | 0.17 | 0.13 | -0.13 |
| H14 | -0.23 | -0.07 | -2.36 | 0.07 | 0.25 | 0.39 |
| H15 | -1.14 | -1.86 | -0.96 | -0.75 | -1.31 | -0.69 |
| H16 | -2.15 | -2.09 | 1.69 | -0.07 | 0.25 | 0.16 |
| H17 | -0.75 | -1.94 | 2.76 | 0.13 | 0.26 | 1.14 |
| H18 | 0.27 | -3.40 | 1.27 | -0.17 | -0.02 | -0.01 |
| H19 | 0.29 | 0.14 | 2.51 | 0.13 | 0.18 | 1.19 |
| H20 | 1.21 | 1.99 | 1.12 | -0.97 | -1.43 | -0.94 |

Bond to hydrogen, length, relaxed length, force on H away from its neighbour:
O1–H11 0.99 0.96 -1.30
C2–H12 1.09 1.09 0.12
C2–H13 1.08 1.09 0.15
C4–H14 1.10 1.08 -0.41
C5–H15 1.04 1.08 1.66
C7–H16 1.08 1.09 0.06
C7–H17 1.07 1.09 1.15
O8–H18 0.96 0.96 -0.17
C9–H19 1.05 1.08 1.20
C10–H20 1.16 1.08 -1.96